Calculated positions (Å), relaxed molecules. Atoms in the order of the SMILES, hydrogens last

C=C[C@@H](NC(C)=O)O/C=C\NC(C)=O

Bonds of each atom but hydrogen, with their lengths:
C1: C2 1.329, H15 1.079, H16 1.081
C2: C1 1.329, C3 1.493, H17 1.085
C3: C2 1.493, N4 1.438, O8 1.422, H18 1.090
N4: C3 1.438, C5 1.369, H19 1.005
C5: N4 1.369, C6 1.507, O7 1.216
C6: C5 1.507, H20 1.088, H21 1.089, H22 1.084
O7: C5 1.216
O8: C3 1.422, C9 1.376
C9: O8 1.376, C10 1.332, H23 1.079
C10: C9 1.332, N11 1.393, H24 1.076
N11: C10 1.393, C12 1.369, H25 1.004
C12: N11 1.369, C13 1.508, O14 1.216
C13: C12 1.508, H26 1.087, H27 1.087, H28 1.088
O14: C12 1.216

atom  x (Å)   y (Å)   z (Å)
C1    1.114   1.942   3.143
C2    0.573   0.938   2.460
C3    1.059   0.521   1.111
N4    1.611   -0.806  1.146
C5    2.753   -1.150  0.473
C6    3.201   -2.574  0.677
O7    3.370   -0.355  -0.210
O8    -0.059  0.595   0.235
C9    0.257   0.436   -1.095
C10   -0.726  0.361   -1.991
N11   -2.066  0.425   -1.615
C12   -3.089  0.351   -2.521
C13   -4.475  0.455   -1.937
O14   -2.894  0.205   -3.712
H15   0.751   2.215   4.122
H16   1.935   2.515   2.736
H17   -0.259  0.372   2.866
H18   1.853   1.177   0.754
H19   1.114   -1.517  1.653
H20   2.359   -3.260  0.742
H21   3.769   -2.638  1.604
H22   3.845   -2.858  -0.147
H23   1.303   0.399   -1.358
H24   -0.539  0.260   -3.046
H25   -2.273  0.562   -0.642
H26   -5.001  1.261   -2.442
H27   -4.477  0.637   -0.865
H28   -5.007  -0.471  -2.145

O=C(Cc1ccccc1)/N=C\CCl

Bonds of each atom but hydrogen, with their lengths:
O1: C2 1.208
C2: O1 1.208, C3 1.515, N10 1.406
C3: C2 1.515, C4 1.508, H14 1.088, H15 1.087
C4: C3 1.508, C5 1.394, C9 1.396
C5: C4 1.394, C6 1.391, H16 1.081
C6: C5 1.391, C7 1.390, H17 1.081
C7: C6 1.390, C8 1.392, H18 1.080
C8: C7 1.392, C9 1.389, H19 1.081
C9: C4 1.396, C8 1.389, H20 1.083
N10: C2 1.406, C11 1.269
C11: N10 1.269, C12 1.500, H21 1.087
C12: C11 1.500, Cl13 1.783, H22 1.086, H23 1.087
Cl13: C12 1.783

atom  x (Å)   y (Å)   z (Å)
O1    -0.552  1.688   2.494
C2    0.259   0.910   2.052
C3    0.054   -0.591  2.013
C4    -0.285  -0.997  0.601
C5    0.701   -1.465  -0.266
C6    0.392   -1.764  -1.589
C7    -0.905  -1.596  -2.059
C8    -1.895  -1.131  -1.198
C9    -1.586  -0.832  0.123
N10   1.512   1.323   1.567
C11   1.620   1.925   0.455
C12   0.500   2.254   -0.487
Cl13  1.048   2.013   -2.166
H14   0.965   -1.087  2.342
H15   -0.760  -0.828  2.694
H16   1.712   -1.591  0.095
H17   1.166   -2.123  -2.253
H18   -1.145  -1.824  -3.087
H19   -2.906  -1.000  -1.557
H20   -2.355  -0.463  0.791
H21   2.610   2.253   0.149
H22   -0.372  1.628   -0.325
H23   0.222   3.300   -0.386

C=C[C@@H](CF)C[C@H](C=C)[N+](=O)[O-]

Bonds of each atom but hydrogen, with their lengths:
C1: C2 1.332, H13 1.082, H14 1.081
C2: C1 1.332, C3 1.501, H15 1.085
C3: C2 1.501, C4 1.517, C6 1.533, H16 1.095
C4: C3 1.517, F5 1.391, H17 1.090, H18 1.090
F5: C4 1.391
C6: C3 1.533, C7 1.521, H19 1.092, H20 1.090
C7: C6 1.521, C8 1.495, N10 1.513, H21 1.086
C8: C7 1.495, C9 1.330, H22 1.083
C9: C8 1.330, H23 1.082, H24 1.080
N10: C7 1.513, O11 1.221, O12 1.221
O11: N10 1.221
O12: N10 1.221

atom  x (Å)   y (Å)   z (Å)
C1    1.966   0.531   1.896
C2    1.644   0.948   0.673
C3    0.258   1.345   0.257
C4    0.250   2.730   -0.361
F5    1.014   2.731   -1.523
C6    -0.349  0.339   -0.728
C7    -0.554  -1.046  -0.134
C8    -1.191  -1.996  -1.096
C9    -0.612  -3.133  -1.470
N10   -1.462  -0.913  1.069
O11   -2.555  -0.400  0.888
O12   -1.043  -1.317  2.142
H13   1.222   0.447   2.677
H14   2.982   0.257   2.144
H15   2.406   1.011   -0.097
H16   -0.377  1.405   1.147
H17   -0.761  3.030   -0.636
H18   0.683   3.466   0.316
H19   -1.311  0.707   -1.090
H20   0.307   0.228   -1.591
H21   0.369   -1.451  0.270
H22   -2.152  -1.697  -1.495
H23   0.346   -3.435  -1.067
H24   -1.079  -3.789  -2.189

N/C=C\Cl

Bonds of each atom but hydrogen, with their lengths:
N1: C2 1.382, H5 1.007, H6 1.004
C2: N1 1.382, C3 1.334, H7 1.080
C3: C2 1.334, Cl4 1.731, H8 1.075
Cl4: C3 1.731

atom  x (Å)   y (Å)   z (Å)
N1    -0.016  1.153   -0.503
C2    -0.037  0.205   0.502
C3    -0.159  -1.112  0.327
Cl4   -0.208  -1.799  -1.261
H5    0.179   0.789   -1.421
H6    0.496   1.991   -0.293
H7    -0.014  0.587   1.512
H8    -0.241  -1.814  1.137

C[S@@](=O)C(=O)C(=O)c1ccc(C#N)cc1

Bonds of each atom but hydrogen, with their lengths:
C1: S2 1.804, H16 1.087, H17 1.088, H18 1.087
S2: C1 1.804, O3 1.479, C4 1.854
O3: S2 1.479
C4: S2 1.854, O5 1.198, C6 1.537
O5: C4 1.198
C6: C4 1.537, O7 1.210, C8 1.477
O7: C6 1.210
C8: C6 1.477, C9 1.397, C15 1.394
C9: C8 1.397, C10 1.383, H19 1.080
C10: C9 1.383, C11 1.399, H20 1.079
C11: C10 1.399, C12 1.435, C14 1.395
C12: C11 1.435, N13 1.157
N13: C12 1.157
C14: C11 1.395, C15 1.387, H21 1.079
C15: C8 1.394, C14 1.387, H22 1.081

atom  x (Å)   y (Å)   z (Å)
C1    -3.624  2.244   0.050
S2    -3.055  0.589   -0.388
O3    -2.284  0.679   -1.647
C4    -1.779  0.569   0.957
O5    -2.027  0.259   2.087
C6    -0.397  1.035   0.472
O7    -0.245  2.231   0.370
C8    0.651   0.030   0.201
C9    1.886   0.467   -0.283
C10   2.881   -0.452  -0.561
C11   2.639   -1.814  -0.352
C12   3.671   -2.770  -0.636
N13   4.505   -3.540  -0.862
C14   1.406   -2.255  0.129
C15   0.411   -1.328  0.404
H16   -2.791  2.935   -0.054
H17   -4.003  2.219   1.070
H18   -4.422  2.486   -0.647
H19   2.041   1.525   -0.438
H20   3.840   -0.132  -0.938
H21   1.237   -3.310  0.283
H22   -0.543  -1.667  0.784

CC(=S)OCF

Bonds of each atom but hydrogen, with their lengths:
C1: C2 1.495, H7 1.089, H8 1.090, H9 1.082
C2: C1 1.495, S3 1.630, O4 1.335
S3: C2 1.630
O4: C2 1.335, C5 1.414
C5: O4 1.414, F6 1.352, H10 1.087, H11 1.088
F6: C5 1.352

atom  x (Å)   y (Å)   z (Å)
C1    0.287   -1.072  -1.465
C2    -0.153  -0.588  -0.121
S3    -0.971  -1.467  0.981
O4    0.222   0.682   0.050
C5    -0.118  1.301   1.275
F6    0.372   2.558   1.180
H7    1.369   -0.982  -1.544
H8    -0.153  -0.440  -2.236
H9    -0.015  -2.101  -1.611
H10   -1.198  1.332   1.390
H11   0.360   0.779   2.101

CC#C[C@@H](Cl)C[C@@H]1CO1

Bonds of each atom but hydrogen, with their lengths:
C1: C2 1.459, H10 1.087, H11 1.087, H12 1.088
C2: C1 1.459, C3 1.205
C3: C2 1.205, C4 1.455
C4: C3 1.455, Cl5 1.802, C6 1.525, H13 1.088
Cl5: C4 1.802
C6: C4 1.525, C7 1.500, H14 1.090, H15 1.089
C7: C6 1.500, C8 1.461, O9 1.433, H16 1.085
C8: C7 1.461, O9 1.431, H17 1.083, H18 1.081
O9: C7 1.433, C8 1.431

atom  x (Å)   y (Å)   z (Å)
C1    -1.656  3.093   0.428
C2    -1.201  1.734   0.704
C3    -0.831  0.613   0.946
C4    -0.366  -0.744  1.189
Cl5   -1.620  -1.669  2.095
C6    -0.036  -1.493  -0.098
C7    1.089   -0.825  -0.831
C8    2.119   -1.607  -1.510
O9    2.385   -0.996  -0.244
H10   -1.360  3.768   1.227
H11   -1.230  3.457   -0.504
H12   -2.740  3.121   0.340
H13   0.507   -0.732  1.839
H14   -0.926  -1.527  -0.726
H15   0.251   -2.512  0.156
H16   0.902   0.185   -1.179
H17   2.056   -2.688  -1.488
H18   2.655   -1.177  -2.345

C=C(N)CO/C=C/OC

Bonds of each atom but hydrogen, with their lengths:
C1: C2 1.338, H10 1.078, H11 1.081
C2: C1 1.338, N3 1.391, C4 1.502
N3: C2 1.391, H12 1.009, H13 1.006
C4: C2 1.502, O5 1.427, H14 1.089, H15 1.091
O5: C4 1.427, C6 1.377
C6: O5 1.377, C7 1.335, H16 1.083
C7: C6 1.335, O8 1.356, H17 1.079
O8: C7 1.356, C9 1.412
C9: O8 1.412, H18 1.084, H19 1.093, H20 1.092

atom  x (Å)   y (Å)   z (Å)
C1    -0.121  1.094   2.502
C2    0.681   1.272   1.446
N3    2.049   1.022   1.430
C4    0.179   1.866   0.161
O5    0.575   1.093   -0.971
C6    -0.051  -0.133  -1.021
C7    -0.441  -0.605  -2.207
O8    -0.996  -1.816  -2.458
C9    -1.205  -2.630  -1.323
H10   -1.163  1.364   2.441
H11   0.253   0.717   3.443
H12   2.397   0.768   0.518
H13   2.377   0.400   2.150
H14   0.631   2.844   0.003
H15   -0.907  1.969   0.193
H16   -0.153  -0.661  -0.081
H17   -0.315  -0.018  -3.104
H18   -1.660  -3.547  -1.681
H19   -1.873  -2.139  -0.611
H20   -0.258  -2.856  -0.828